**Computed enthalpies of isomers (isolated molecules, 298.15 K)**

**C5H8N2O2 (±0.19 kcal/mol)**

isomer	ΔH relative to the lowest isomer listed (kcal/mol)
N/C=C/[C@H]1C[C@H]1[N+](=O)[O-]	3.3
N/C=C\[C@H]1C[C@H]1[N+](=O)[O-]	1.7
N/C=C/[C@H]1C[C@@H]1[N+](=O)[O-]	1.6
N/C=C\[C@H]1C[C@@H]1[N+](=O)[O-]	0.0

**C10H11N5O7S2 (±0.3 kcal/mol)**

isomer	ΔH relative to the lowest isomer listed (kcal/mol)
CS(=O)(=O)[C@]1([C@H](OC(=O)Oc2nccs2)c2nnno2)CNCO1	2.2
CS(=O)(=O)[C@]1([C@@H](OC(=O)Oc2nccs2)c2nnno2)CNCO1	0.0

**C6H10O4 (±0.5 kcal/mol)**

isomer	ΔH relative to the lowest isomer listed (kcal/mol)
O=C(O)CCOC[C@H]1CO1	26.5
O=C(CCO)OC[C@H]1CO1	25.4
O=CCC(=O)C[C@H](O)CO	10.6
C[C@H](CO)OC(=O)CC=O	0.0

**C7H9Br (±0.4 kcal/mol)**

isomer	ΔH relative to the lowest isomer listed (kcal/mol)
BrCC#CC1CCC1	26.8
C#C[C@H](Br)CC(=C)C	21.8
C#CC[C@H](Br)CC=C	21.2
C=C(C)CC=C=CBr	21.1
Br/C=C\C=C\C1CC1	13.6
C=C(C)/C=C/C(=C)Br	0.0